Isomers of C12H11F3O (calculated, isolated molecules, 298.15 K, from a machine-learned potential, ±0.011 eV)

isomer	relative enthalpy (eV)
CC(=O)C/C=C/c1ccc(C(F)(F)F)cc1	0.000
CC(=O)C/C=C\c1ccc(C(F)(F)F)cc1	0.068